# Conformers (computed, isolated molecules, atoms numbered as in the SMILES, hydrogens last, from a machine-learned potential, ±0.1 kcal/mol)

## N[C@@H]1CCC[C@@]2(N)CNCN[C@H]2[C@@H](OC(F)(F)F)C1

{"conformer": "1", "shape": "H20-N1-C2-C3 -59°; C5-C6-N7-H29 175°; C12-C13-O14-C15 -103°; C13-O14-C15-F16 -60°; C5 on C6 axial; N7 on C6 equatorial; C13 on C12 equatorial", "energy_above_the_lowest_kcal_per_mol": 0.00}
{"conformer": "2", "shape": "H20-N1-C2-C3 -174°; C5-C6-N7-H29 166°; C12-C13-O14-C15 -114°; C13-O14-C15-F16 61°; C5 on C6 axial; N7 on C6 equatorial; C13 on C12 equatorial", "energy_above_the_lowest_kcal_per_mol": 4.09}
{"conformer": "3", "shape": "H20-N1-C2-C3 66°; C5-C6-N7-H29 169°; C12-C13-O14-C15 47°; C13-O14-C15-F16 40°; C5 on C6 axial; N7 on C6 equatorial; C13 on C12 equatorial", "energy_above_the_lowest_kcal_per_mol": 4.53}
{"conformer": "4", "shape": "H20-N1-C2-C3 -60°; C5-C6-N7-H29 66°; C12-C13-O14-C15 -123°; C13-O14-C15-F16 -58°; C5 on C6 axial; N7 on C6 equatorial; C13 on C12 equatorial", "energy_above_the_lowest_kcal_per_mol": 6.13}
{"conformer": "5", "shape": "H20-N1-C2-C3 -175°; C5-C6-N7-H29 66°; C12-C13-O14-C15 -165°; C13-O14-C15-F16 -86°; C5 on C6 axial; N7 on C6 equatorial; C13 on C12 equatorial", "energy_above_the_lowest_kcal_per_mol": 6.31}

## N[C@@H]1CCC[C@@]2(N)CNCN[C@H]2[C@H](OC(F)(F)F)C1

{"conformer": "1", "shape": "H20-N1-C2-C3 -54°; C5-C6-N7-H29 64°; C12-C13-O14-C15 151°; C13-O14-C15-F16 179°; C5 on C6 equatorial; N7 on C6 axial; C13 on C12 axial", "energy_above_the_lowest_kcal_per_mol": 0.00}
{"conformer": "2", "shape": "H20-N1-C2-C3 -53°; C5-C6-N7-H29 -160°; C12-C13-O14-C15 138°; C13-O14-C15-F16 179°; C5 on C6 equatorial; N7 on C6 axial; C13 on C12 axial", "energy_above_the_lowest_kcal_per_mol": 0.24}
{"conformer": "3", "shape": "H20-N1-C2-C3 175°; C5-C6-N7-H29 48°; C12-C13-O14-C15 150°; C13-O14-C15-F16 -58°", "energy_above_the_lowest_kcal_per_mol": 0.56}
{"conformer": "4", "shape": "H20-N1-C2-C3 63°; C5-C6-N7-H29 -64°; C12-C13-O14-C15 149°; C13-O14-C15-F16 58°; C5 on C6 equatorial; N7 on C6 axial; C13 on C12 axial", "energy_above_the_lowest_kcal_per_mol": 1.66}
{"conformer": "5", "shape": "H20-N1-C2-C3 -168°; C5-C6-N7-H29 169°; C12-C13-O14-C15 138°; C13-O14-C15-F16 -62°; C5 on C6 equatorial; N7 on C6 axial; C13 on C12 axial", "energy_above_the_lowest_kcal_per_mol": 2.35}

## CC#Cc1ccc(OC(C)=O)cc1

{"conformer": "1", "shape": "C6-C7-O8-C9 61°; C7-O8-C9-C10 -179°", "energy_above_the_lowest_kcal_per_mol": 0.00}
{"conformer": "2", "shape": "C6-C7-O8-C9 92°; C7-O8-C9-C10 -1°", "energy_above_the_lowest_kcal_per_mol": 3.73}

## COC/C=C/c1ccc(OC)cc1

{"conformer": "1", "shape": "C1-O2-C3-C4 -69°; O2-C3-C4-C5 123°; C4-C5-C6-C7 -6°; C8-C9-O10-C11 180°", "energy_above_the_lowest_kcal_per_mol": 0.00}
{"conformer": "2", "shape": "C1-O2-C3-C4 176°; O2-C3-C4-C5 123°; C4-C5-C6-C7 6°; C8-C9-O10-C11 -179°", "energy_above_the_lowest_kcal_per_mol": 0.47}
{"conformer": "3", "shape": "C1-O2-C3-C4 175°; O2-C3-C4-C5 124°; C4-C5-C6-C7 171°; C8-C9-O10-C11 -180°", "energy_above_the_lowest_kcal_per_mol": 0.63}
{"conformer": "4", "shape": "C1-O2-C3-C4 80°; O2-C3-C4-C5 11°; C4-C5-C6-C7 -169°; C8-C9-O10-C11 -179°", "energy_above_the_lowest_kcal_per_mol": 1.13}

## FC(F)(F)[C@@H]1CCCCCN1

{"conformer": "1", "shape": "F1-C2-C5-C6 56°", "energy_above_the_lowest_kcal_per_mol": 0.00}
{"conformer": "2", "shape": "F1-C2-C5-C6 -54°", "energy_above_the_lowest_kcal_per_mol": 0.65}
{"conformer": "3", "shape": "F1-C2-C5-C6 -174°", "energy_above_the_lowest_kcal_per_mol": 1.68}

## CC[C@@H]1CN[C@@H]([C@@H](O)O/C=C\[C@@H]2COC[C@H]2C(C)C)C1

{"conformer": "1", "shape": "C1-C2-C3-C4 -63°; N5-C6-C7-O8 -58°; C6-C7-O8-H32 37°; C6-C7-O9-C10 180°; C7-O9-C10-C11 -171°; hydrogen bond O8-H···N5 2.25 Å", "energy_above_the_lowest_kcal_per_mol": 0.00}
{"conformer": "2", "shape": "C1-C2-C3-C4 -62°; N5-C6-C7-O8 -59°; C6-C7-O8-H32 38°; C6-C7-O9-C10 173°; C7-O9-C10-C11 174°", "energy_above_the_lowest_kcal_per_mol": 0.86}
{"conformer": "3", "shape": "C1-C2-C3-C4 -177°; N5-C6-C7-O8 -60°; C6-C7-O8-H32 38°; C6-C7-O9-C10 167°; C7-O9-C10-C11 -172°", "energy_above_the_lowest_kcal_per_mol": 2.98}
{"conformer": "4", "shape": "C1-C2-C3-C4 -73°; N5-C6-C7-O8 47°; C6-C7-O8-H32 -44°; C6-C7-O9-C10 173°; C7-O9-C10-C11 -172°; hydrogen bond O8-H···N5 2.15 Å", "energy_above_the_lowest_kcal_per_mol": 3.05}
{"conformer": "5", "shape": "C1-C2-C3-C4 -178°; N5-C6-C7-O8 46°; C6-C7-O8-H32 -38°; C6-C7-O9-C10 172°; C7-O9-C10-C11 -174°; hydrogen bond O8-H···N5 2.11 Å", "energy_above_the_lowest_kcal_per_mol": 3.39}